# Geometry and vibrations of CC(=O)N/C=C\OCC#N, C6H8N2O2, calculated (isolated molecules, Å, at the energy minimum)

18
CC(=O)N/C=C\OCC#N C6H8N2O2
C -2.8011 -0.9403 1.3751
C -1.6298 -1.5458 0.6466
O -1.4574 -2.7430 0.5470
N -0.7795 -0.6359 0.0679
C 0.3383 -1.0257 -0.6553
C 1.1644 -0.1523 -1.2261
O 0.8800 1.1990 -1.1709
C 2.0183 2.0019 -0.9684
C 2.5334 1.8838 0.4074
N 2.9214 1.7906 1.4922
H -3.0712 -1.5907 2.2007
H -3.6472 -0.8854 0.6912
H -2.5884 0.0600 1.7464
H -0.9462 0.3479 0.1847
H 0.4892 -2.0892 -0.7361
H 2.0395 -0.4460 -1.7879
H 2.8164 1.7398 -1.6666
H 1.7200 3.0312 -1.1477

Harmonic vibrations (cm^-1): 14, 32, 52, 84, 110, 147, 218, 258, 319, 350, 429, 496, 544, 606, 616, 639, 704, 746, 908, 921, 937, 1000, 1014, 1059, 1067, 1138, 1175, 1237, 1286, 1319, 1382, 1402, 1413, 1476, 1491, 1497, 1529, 1747, 1769, 2295, 3048, 3056, 3132, 3134, 3167, 3199, 3255, 3648
Zero-point energy: 365 kJ/mol
Entropy at 298.15 K (vibrations below 60 cm^-1 counted as 60): 440.3 J/(mol K)
Rotational constants (GHz): 2.568, 0.597, 0.557